**Calculated bonds broken and formed (gas phase, 298.15 K, bond dissociation enthalpies in kJ/mol, ±1.9 kJ/mol)**

NC(O)(CCl)CCO + [H][H] → N + OCCC(O)CCl
Broken: N-C in NC(O)(CCl)CCO 356.6, H-H in [H][H] 435.4
Formed: N-H in N 448.6, C-H in OCCC(O)CCl 382.5
ΔH = 792.0 - 831.1 = -39.1 kJ/mol

NC(O)(S)CC=O + S → NS + O=CCC(O)S
Broken: N-C in NC(O)(S)CC=O 353.0, S-H in S 380.5
Formed: N-S in NS 278.6, C-H in O=CCC(O)S 382.8
ΔH = 733.5 - 661.4 = 72.1 kJ/mol

NC(O)(S)CF + N → NC(N)(O)CF + S
Broken: C-S in NC(O)(S)CF 292.8, N-H in N 448.6
Formed: C-N in NC(N)(O)CF 372.3, S-H in S 380.5
ΔH = 741.4 - 752.8 = -11.4 kJ/mol

NC(O)CCCO + ClCl → NC(O)(Cl)CCCO + Cl
Broken: C-H in NC(O)CCCO 386.0, Cl-Cl in ClCl 242.0
Formed: C-Cl in NC(O)(Cl)CCCO 347.4, H-Cl in Cl 431.1
ΔH = 628.0 - 778.5 = -150.5 kJ/mol

NC(O)CCCl + C → CC(N)CCCl + O
Broken: C-O in NC(O)CCCl 394.4, C-H in C 438.0
Formed: C-C in CC(N)CCCl 347.7, O-H in O 496.4
ΔH = 832.4 - 844.1 = -11.7 kJ/mol

NC(O)CS + S → NS + OCCS
Broken: N-C in NC(O)CS 367.9, S-H in S 380.5
Formed: N-S in NS 278.6, C-H in OCCS 393.9
ΔH = 748.4 - 672.5 = 75.9 kJ/mol